Conformers, calculated (isolated molecules, atoms numbered as in the SMILES, hydrogens last, ±0.4 kJ/mol)

**CN[C@@H]1CCC[C@]1(C#N)NC(C)=O**

conformer: shape, relative energy (kJ/mol)
1: C1-N2-C3-C4 -62°; C6-C7-N10-C11 68°; C7-N10-C11-C12 170°, 0.0
2: C1-N2-C3-C4 -162°; C6-C7-N10-C11 65°; C7-N10-C11-C12 173°; hydrogen bond N10-H···N2 2.11 Å, 1.3
3: C1-N2-C3-C4 -77°; C6-C7-N10-C11 62°; C7-N10-C11-C12 -176°, 9.4
4: C1-N2-C3-C4 -168°; C6-C7-N10-C11 -59°; C7-N10-C11-C12 178°; hydrogen bond N2-H···O13 2.26 Å, 10.9

**C=CC/N=C/C=C/C(C)C**

1: C1-C2-C3-N4 -5°; C2-C3-N4-C5 118°; N4-C5-C6-C7 180°; C6-C7-C8-C9 -1°, 0.0
2: C1-C2-C3-N4 5°; C2-C3-N4-C5 -118°; N4-C5-C6-C7 -179°; C6-C7-C8-C9 -1°, 0.0
3: C1-C2-C3-N4 129°; C2-C3-N4-C5 -120°; N4-C5-C6-C7 -179°; C6-C7-C8-C9 124°, 0.2
4: C1-C2-C3-N4 122°; C2-C3-N4-C5 114°; N4-C5-C6-C7 179°; C6-C7-C8-C9 114°, 1.9
5: C1-C2-C3-N4 122°; C2-C3-N4-C5 115°; N4-C5-C6-C7 179°; C6-C7-C8-C9 122°, 2.6

**C=CC/N=C/C=C\C(C)C**

1: C1-C2-C3-N4 -6°; C2-C3-N4-C5 115°; N4-C5-C6-C7 179°; C6-C7-C8-C9 121°, 0.0
2: C1-C2-C3-N4 127°; C2-C3-N4-C5 -121°; N4-C5-C6-C7 -180°; C6-C7-C8-C9 116°, 0.0
3: C1-C2-C3-N4 -128°; C2-C3-N4-C5 119°; N4-C5-C6-C7 179°; C6-C7-C8-C9 126°, 0.1
4: C1-C2-C3-N4 121°; C2-C3-N4-C5 118°; N4-C5-C6-C7 -179°; C6-C7-C8-C9 115°, 2.6